Distorted molecules, computed forces (eV/Å, ±0.009) and positions (Å). Atoms in the order of the SMILES, hydrogens last

**CC(=O)NCC(=O)N(C)Cc1ccco1**

Energy above the relaxed shape: 2.31 eV

29
forces, positions
C 0.03 0.00 0.02 -3.67 -3.22 0.83
C 0.05 0.07 -0.01 -2.53 -2.63 0.05
O 0.03 0.01 -0.02 -1.89 -3.28 -0.77
N -0.09 -0.19 0.01 -2.24 -1.34 0.31
C -0.50 0.43 0.62 -1.15 -0.68 -0.36
C -3.25 2.71 3.77 -1.09 0.75 0.13
O 5.34 -2.69 -5.76 -2.12 1.27 1.23
N -1.58 -0.62 1.47 -0.15 1.56 -0.43
C -0.04 0.33 0.07 0.01 2.91 0.07
C 0.20 -0.20 -0.30 0.90 1.07 -1.29
C -0.02 -0.02 0.12 2.19 0.84 -0.58
C -0.01 0.03 -0.02 3.42 1.40 -0.66
C -0.02 0.01 -0.03 4.23 0.74 0.32
C -0.02 0.00 0.00 3.43 -0.18 0.91
O -0.02 0.00 -0.02 2.18 -0.13 0.38
H -0.01 -0.01 -0.01 -4.35 -3.72 0.14
H 0.00 0.01 0.00 -4.22 -2.48 1.41
H 0.00 0.01 -0.01 -3.28 -3.98 1.51
H 0.01 0.19 0.06 -2.75 -0.78 0.98
H 0.05 0.05 0.05 -0.21 -1.19 -0.15
H -0.01 0.08 -0.03 -1.30 -0.72 -1.44
H -0.06 -0.11 0.03 -0.89 3.18 0.62
H -0.02 -0.08 -0.05 0.87 2.98 0.73
H 0.02 -0.04 -0.03 0.15 3.59 -0.77
H -0.06 0.01 0.07 1.08 1.81 -2.07
H -0.02 0.01 0.01 0.58 0.15 -1.79
H 0.01 0.01 0.00 3.71 2.19 -1.33
H 0.00 0.00 0.00 5.27 0.91 0.54
H -0.01 0.00 -0.01 3.58 -0.90 1.69

**N#CCCC(C(=O)O)C(=O)O**

Energy above the relaxed shape: 0.36 eV

18
forces, positions
N 0.48 0.13 -0.30 2.88 1.62 -0.84
C -1.28 -0.56 0.58 2.03 1.70 -0.06
C 0.86 -0.46 0.08 0.86 1.64 0.85
C 2.75 -0.73 -2.68 -0.40 1.05 0.24
C -0.49 0.53 0.85 -0.14 -0.40 -0.30
C -0.07 -0.71 0.81 0.11 -1.34 0.85
O 0.21 -0.20 -1.20 -0.03 -1.09 2.03
O 0.24 -0.89 1.98 0.52 -2.54 0.37
C -1.52 -2.08 1.72 -1.37 -0.84 -1.05
O 1.48 1.28 -0.49 -2.29 -1.52 -0.59
O -1.43 0.45 -1.98 -1.35 -0.42 -2.28
H -0.17 0.82 0.47 0.65 2.65 1.13
H -0.07 0.31 -0.40 1.14 1.07 1.76
H -0.30 0.26 0.13 -0.65 1.62 -0.65
H -1.79 -0.08 1.51 -1.16 1.06 0.93
H 0.04 0.23 0.05 0.70 -0.44 -0.99
H -0.36 1.47 -1.69 0.66 -3.16 1.17
H 1.42 0.22 0.55 -2.25 -0.65 -2.67

**Nc1ccc([C@H](O)/C=C/c2ccco2)cc1**

Energy above the relaxed shape: 0.56 eV

29
forces, positions
N 1.46 -1.05 -2.07 3.45 3.05 -2.21
C -0.18 -1.44 -0.25 2.75 2.32 -1.27
C -0.48 0.23 1.58 2.38 2.89 -0.09
C 0.09 -0.42 -0.19 1.63 2.17 0.87
C 0.94 1.15 -1.39 1.25 0.84 0.61
C -1.19 -0.38 1.56 0.48 0.05 1.57
O -0.05 0.13 -0.14 1.16 -1.13 2.00
C -0.55 -2.66 -0.14 -0.85 -0.34 1.03
C 1.85 2.57 0.56 -1.30 -1.64 0.90
C -0.78 -1.43 -0.35 -2.56 -2.01 0.36
C -1.01 0.85 -0.18 -3.13 -3.24 0.20
C 1.06 -4.70 0.05 -4.45 -2.98 -0.38
C -1.90 4.73 -0.59 -4.50 -1.71 -0.58
O 0.15 1.14 -0.09 -3.40 -1.07 -0.11
C -0.27 -0.46 0.85 1.61 0.28 -0.64
C 0.32 1.40 -0.38 2.38 0.96 -1.53
H 0.06 0.11 0.10 3.99 3.82 -1.84
H -1.21 1.14 1.37 4.04 2.47 -2.88
H -0.18 -0.11 -0.02 2.71 3.90 0.13
H 0.17 -0.10 -0.52 1.36 2.62 1.83
H 0.27 -0.22 -0.20 0.26 0.69 2.44
H 0.12 0.01 0.01 2.06 -0.88 2.20
H -0.48 0.96 -0.33 -1.52 0.43 0.77
H 0.00 -0.49 0.01 -0.62 -2.40 1.22
H 0.23 -0.60 0.20 -2.70 -4.17 0.45
H 0.28 0.55 0.39 -5.15 -3.74 -0.73
H 1.13 -1.00 0.30 -5.31 -1.02 -0.94
H 0.13 0.33 0.03 1.29 -0.75 -0.85
H 0.02 -0.22 -0.14 2.66 0.54 -2.48

**C=C[C@H](O/C=C\C(C)(C)C)C(=O)OC**

Energy above the relaxed shape: 0.39 eV

32
forces, positions
C 0.59 -1.88 -0.96 3.04 -0.36 -0.34
C 0.42 3.17 1.09 2.88 0.81 0.20
C 1.86 -0.99 0.02 1.53 1.41 0.68
O -1.09 0.47 -1.01 0.55 0.46 0.52
C -0.92 -1.16 1.20 0.46 -0.47 1.48
C 0.77 -0.51 0.64 -0.48 -1.43 1.47
C 1.53 0.15 -0.31 -1.49 -1.72 0.37
C -0.90 -0.66 -0.61 -2.40 -0.53 0.21
C -2.16 -0.95 0.03 -0.73 -1.97 -0.97
C -0.89 0.04 0.35 -2.27 -2.95 0.74
C -0.41 -0.20 -1.01 1.27 2.66 -0.10
O 0.28 0.56 0.31 1.90 3.66 0.06
O -0.10 -0.01 0.12 0.34 2.49 -1.05
C 1.18 1.42 -0.07 0.10 3.65 -1.85
H -0.21 -0.20 -0.06 2.21 -1.02 -0.48
H -0.52 0.27 0.26 4.03 -0.71 -0.67
H -0.69 -0.47 -0.08 3.75 1.49 0.34
H -0.08 0.02 0.27 1.65 1.72 1.71
H 0.17 0.00 -0.05 1.11 -0.35 2.33
H -0.05 0.77 -0.74 -0.44 -2.14 2.32
H -0.34 0.20 0.64 -2.93 -0.35 1.12
H 0.37 0.70 -0.29 -1.86 0.34 -0.06
H 0.27 0.21 0.14 -3.16 -0.76 -0.56
H 0.97 0.01 0.64 -1.53 -2.15 -1.75
H 0.00 -0.02 -0.06 -0.08 -2.84 -0.90
H 0.73 0.98 -0.31 -0.19 -1.11 -1.26
H 0.16 -0.16 -0.38 -2.80 -2.78 1.70
H -0.18 -0.11 0.00 -3.01 -3.14 -0.03
H 0.32 -0.25 0.08 -1.65 -3.83 0.84
H 0.37 -0.71 -0.53 -0.26 4.50 -1.21
H -0.38 -0.31 -0.15 -0.64 3.40 -2.58
H -1.10 -0.38 0.83 1.04 3.97 -2.39